## Calculated conformers (isolated molecules, atoms numbered as in the SMILES, hydrogens last, from a machine-learned potential, ±0.4 kJ/mol)

### CC(C)N1CC[C@@H](C=O)C1

| conformer | shape | energy above the lowest (kJ/mol) |
| --- | --- | --- |
| 1 | C1-C2-N4-C5 -60°; C6-C7-C8-O9 -115° | 0.00 |
| 2 | C1-C2-N4-C5 -178°; C6-C7-C8-O9 -128° | 1.72 |
| 3 | C1-C2-N4-C5 61°; C6-C7-C8-O9 -3° | 1.95 |
| 4 | C1-C2-N4-C5 169°; C6-C7-C8-O9 -4° | 8.54 |

### C#CCCCCC(C)=O

| conformer | shape | energy above the lowest (kJ/mol) |
| --- | --- | --- |
| 1 | C2-C3-C4-C5 -63°; C3-C4-C5-C6 -180°; C4-C5-C6-C7 71°; C5-C6-C7-C8 -170° | 0.00 |
| 2 | C2-C3-C4-C5 179°; C3-C4-C5-C6 178°; C4-C5-C6-C7 -72°; C5-C6-C7-C8 170° | 1.65 |
| 3 | C2-C3-C4-C5 -55°; C3-C4-C5-C6 -57°; C4-C5-C6-C7 -65°; C5-C6-C7-C8 168° | 1.95 |
| 4 | C2-C3-C4-C5 65°; C3-C4-C5-C6 -178°; C4-C5-C6-C7 -177°; C5-C6-C7-C8 -178° | 2.67 |

### CC(=O)Nc1ccc(C(C)=O)c(N)c1

| conformer | shape | energy above the lowest (kJ/mol) |
| --- | --- | --- |
| 1 | C1-C2-N4-C5 -177°; C2-N4-C5-C6 179°; C7-C8-C9-C10 0°; C8-C12-N13-H24 179°; hydrogen bond N13-H···O11 1.88 Å | 0.00 |
| 2 | C1-C2-N4-C5 0°; C2-N4-C5-C6 -142°; C7-C8-C9-C10 2°; C8-C12-N13-H24 -9°; hydrogen bond N13-H···O11 1.88 Å | 13.79 |
| 3 | C1-C2-N4-C5 -1°; C2-N4-C5-C6 -1°; C7-C8-C9-C10 -1°; C8-C12-N13-H24 170°; hydrogen bond N13-H···O11 1.88 Å | 17.38 |
| 4 | C1-C2-N4-C5 -177°; C2-N4-C5-C6 178°; C7-C8-C9-C10 161°; C8-C12-N13-H24 -32° | 28.46 |